**Computed bond lengths and angles (gas phase, atoms numbered as in the SMILES, hydrogens last)**

**C=C[C@H](O/C=C/CC(C)=O)P(C)C**

| bond | length (Å) |
| --- | --- |
| C1=C2 | 1.332 |
| C2-C3 | 1.488 |
| C3-O4 | 1.430 |
| O4-C5 | 1.356 |
| C5=C6 | 1.335 |
| C6-C7 | 1.499 |
| C7-C8 | 1.522 |
| C8-C9 | 1.506 |
| C8=O10 | 1.211 |
| C3-P11 | 1.883 |
| P11-C12 | 1.834 |
| P11-C13 | 1.836 |
| C1-H14 | 1.082 |
| C1-H15 | 1.080 |
| C2-H16 | 1.083 |
| C3-H17 | 1.094 |
| C5-H18 | 1.082 |
| C6-H19 | 1.081 |
| C7-H20 | 1.094 |
| C7-H21 | 1.089 |
| C9-H22 | 1.085 |
| C9-H23 | 1.090 |
| C9-H24 | 1.091 |
| C12-H25 | 1.091 |
| C12-H26 | 1.090 |
| C12-H27 | 1.090 |
| C13-H28 | 1.090 |
| C13-H29 | 1.089 |
| C13-H30 | 1.090 |

| angle | value (degrees) |
| --- | --- |
| C1-C2-C3 | 123.8 |
| C2-C3-O4 | 106.4 |
| C2-C3-P11 | 114.8 |
| O4-C3-P11 | 108.8 |
| C3-O4-C5 | 117.7 |
| O4-C5-C6 | 128.7 |
| C5-C6-C7 | 121.7 |
| C6-C7-C8 | 112.3 |
| C7-C8-C9 | 116.8 |
| C7-C8-O10 | 121.1 |
| C9-C8-O10 | 122.1 |
| C3-P11-C12 | 98.7 |
| C3-P11-C13 | 100.3 |
| C12-P11-C13 | 99.9 |

**C=C[C@H](O/C=C\CC(C)=O)P(C)C**

| bond | length (Å) |
| --- | --- |
| C1=C2 | 1.332 |
| C2-C3 | 1.497 |
| C3-O4 | 1.425 |
| O4-C5 | 1.364 |
| C5=C6 | 1.333 |
| C6-C7 | 1.501 |
| C7-C8 | 1.520 |
| C8-C9 | 1.506 |
| C8=O10 | 1.211 |
| C3-P11 | 1.863 |
| P11-C12 | 1.834 |
| P11-C13 | 1.833 |
| C1-H14 | 1.080 |
| C1-H15 | 1.081 |
| C2-H16 | 1.084 |
| C3-H17 | 1.098 |
| C5-H18 | 1.084 |
| C6-H19 | 1.080 |
| C7-H20 | 1.088 |
| C7-H21 | 1.091 |
| C9-H22 | 1.085 |
| C9-H23 | 1.091 |
| C9-H24 | 1.089 |
| C12-H25 | 1.090 |
| C12-H26 | 1.089 |
| C12-H27 | 1.089 |
| C13-H28 | 1.089 |
| C13-H29 | 1.089 |
| C13-H30 | 1.089 |

| angle | value (degrees) |
| --- | --- |
| C1-C2-C3 | 124.5 |
| C2-C3-O4 | 112.4 |
| C2-C3-P11 | 109.7 |
| O4-C3-P11 | 110.7 |
| C3-O4-C5 | 114.8 |
| O4-C5-C6 | 121.7 |
| C5-C6-C7 | 124.0 |
| C6-C7-C8 | 110.0 |
| C7-C8-C9 | 116.1 |
| C7-C8-O10 | 121.5 |
| C9-C8-O10 | 122.4 |
| C3-P11-C12 | 98.9 |
| C3-P11-C13 | 99.3 |
| C12-P11-C13 | 99.9 |